Bond lengths and angles (calculated, isolated molecules, atoms numbered as in the SMILES, hydrogens last):

CCOc1c(C)cc(NS(=O)(=O)c2cccc(NO)c2)nc1NN:

bond	length (Å)
C1-C2	1.506
C2-O3	1.438
O3-C4	1.380
C4:C5	1.381
C5-C6	1.499
C5:C7	1.401
C7:C8	1.379
C8-N9	1.423
N9-S10	1.674
S10=O11	1.425
S10=O12	1.423
S10-C13	1.767
C13:C14	1.387
C14:C15	1.394
C15:C16	1.386
C16:C17	1.399
C17-N18	1.412
N18-O19	1.416
C17:C20	1.389
C8:N21	1.338
N21:C22	1.325
C22-N23	1.382
N23-N24	1.414
C22:C4	1.410
C20:C13	1.395

angle	value (degrees)
C1-C2-O3	107.8
C2-O3-C4	113.9
O3-C4-C5	121.7
O3-C4-C22	118.0
C5-C4-C22	120.0
C4-C5-C6	121.6
C4-C5-C7	117.3
C6-C5-C7	121.0
C5-C7-C8	118.2
C7-C8-N9	119.6
C7-C8-N21	124.6
N9-C8-N21	115.4
C8-N9-S10	114.2
N9-S10-O11	105.1

CCOc1c(C)ccc(S(C)(=O)=O)c1OC:

bond	length (Å)
C1-C2	1.507
C2-O3	1.435
O3-C4	1.369
C4:C5	1.397
C5-C6	1.500
C5:C7	1.393
C7:C8	1.388
C8:C9	1.389
C9-S10	1.768
S10-C11	1.764
S10=O12	1.434
S10=O13	1.434
C9:C14	1.397
C14-O15	1.365
O15-C16	1.436
C14:C4	1.397

angle	value (degrees)
C1-C2-O3	107.5
C2-O3-C4	113.7
O3-C4-C5	119.0
O3-C4-C14	120.0
C5-C4-C14	120.9
C4-C5-C6	119.5
C4-C5-C7	118.7
C6-C5-C7	121.8
C5-C7-C8	121.2
C7-C8-C9	119.5
C8-C9-S10	118.6
C8-C9-C14	120.6
S10-C9-C14	120.7
C9-S10-C11	104.0

CCOc1c(C=O)[nH]c(N)c1[N+](=O)[O-]:

bond	length (Å)
C1-C2	1.506
C2-O3	1.426
O3-C4	1.328
C4:C5	1.392
C5-C6	1.439
C6=O7	1.225
C5:N8	1.402
N8:C9	1.336
C9-N10	1.351
C9:C11	1.403
C11-N12	1.410
N12=O13	1.242
N12-O14	1.221
C11:C4	1.427

angle	value (degrees)
C1-C2-O3	107.2
C2-O3-C4	117.3
O3-C4-C5	131.3
O3-C4-C11	122.0
C5-C4-C11	106.7
C4-C5-C6	138.2
C4-C5-N8	106.5
C6-C5-N8	115.3
C5-C6-O7	120.8
C5-N8-C9	111.6
N8-C9-N10	123.9
N8-C9-C11	107.0
N10-C9-C11	129.1
C9-C11-N12	123.8

CCOc1c(CC)cccc1OC:

bond	length (Å)
C1-C2	1.507
C2-O3	1.430
O3-C4	1.371
C4:C5	1.391
C5-C6	1.503
C6-C7	1.528
C5:C8	1.398
C8:C9	1.385
C9:C10	1.394
C10:C11	1.390
C11-O12	1.360
O12-C13	1.414
C11:C4	1.405

angle	value (degrees)
C1-C2-O3	107.5
C2-O3-C4	113.7
O3-C4-C5	119.3
O3-C4-C11	119.8
C5-C4-C11	120.8
C4-C5-C6	119.9
C4-C5-C8	118.8
C6-C5-C8	121.3
C5-C6-C7	111.9
C5-C8-C9	120.6
C8-C9-C10	120.6
C9-C10-C11	119.5
C10-C11-O12	124.5
C10-C11-C4	119.7

CCOc1c(CN)ccc2c(C(=O)Oc3cnoc3)ccc(C)c12:

bond	length (Å)
C1-C2	1.507
C2-O3	1.432
O3-C4	1.379
C4:C5	1.378
C5-C6	1.510
C6-N7	1.462
C5:C8	1.406
C8:C9	1.370
C9:C10	1.417
C10:C11	1.433
C11-C12	1.483
C12=O13	1.203
C12-O14	1.365
O14-C15	1.367
C15:C16	1.417
C16:N17	1.305
N17:O18	1.386
O18:C19	1.347
C11:C20	1.375
C20:C21	1.401
C21:C22	1.375
C22-C23	1.506
C22:C24	1.436
C24:C4	1.426
C24:C10	1.433
C19:C15	1.358

angle	value (degrees)
C1-C2-O3	107.8
C2-O3-C4	112.4
O3-C4-C5	117.1
O3-C4-C24	120.3
C5-C4-C24	122.6
C4-C5-C6	120.5
C4-C5-C8	118.4
C6-C5-C8	121.1
C5-C6-N7	115.0
C5-C8-C9	121.5
C8-C9-C10	120.9
C9-C10-C11	122.0
C9-C10-C24	119.0
C11-C10-C24	119.0

CCOc1c(CO)ccc(N(O)C(C)=O)c1C(C)C:

bond	length (Å)
C1-C2	1.507
C2-O3	1.437
O3-C4	1.385
C4:C5	1.401
C5-C6	1.510
C6-O7	1.414
C5:C8	1.390
C8:C9	1.385
C9:C10	1.389
C10-N11	1.417
N11-O12	1.400
N11-C13	1.351
C13-C14	1.501
C13=O15	1.230
C10:C16	1.403
C16-C17	1.514
C17-C18	1.528
C17-C19	1.530
C16:C4	1.401

angle	value (degrees)
C1-C2-O3	107.5
C2-O3-C4	114.2
O3-C4-C5	118.6
O3-C4-C16	118.8
C5-C4-C16	122.5
C4-C5-C6	121.4
C4-C5-C8	118.7
C6-C5-C8	119.9
C5-C6-O7	113.4
C5-C8-C9	120.6
C8-C9-C10	119.6
C9-C10-N11	118.3
C9-C10-C16	122.2
N11-C10-C16	119.5